# Computed reaction energies (gas phase, 298.15 K, machine-learned potential, ±3 kJ/mol)

reaction	heat of reaction (kJ/mol)
C=CCC[SiH2]C(N)=O + C=CC=C (1,3-butadiene) → NC(=O)[SiH2]CCC1CC=CCC1	-164
CSc1cc(Cc2ccccc2)no1 + ClCl (chlorine) → CSc1cc(Cc2ccc(Cl)cc2)no1 + Cl (hydrogen chloride)	-123